Calculated conformers of COC(=O)NS(=O)(=O)c1ccccc1C(C)=O (isolated molecules, atoms numbered as in the SMILES, hydrogens last, from a machine-learned potential, ±0.1 kcal/mol):

| conformer | shape | energy above the lowest (kcal/mol) |
| --- | --- | --- |
| 1 | C1-O2-C3-O4 0°; O2-C3-N5-S6 -168°; C3-N5-S6-O7 172°; N5-S6-C9-C10 -106°; C13-C14-C15-C16 -65°; hydrogen bond N5-H···O17 2.28 Å | 0.00 |
| 2 | C1-O2-C3-O4 -2°; O2-C3-N5-S6 12°; C3-N5-S6-O7 175°; N5-S6-C9-C10 -107°; C13-C14-C15-C16 -65°; hydrogen bond N5-H···O17 2.27 Å | 1.23 |
| 3 | C1-O2-C3-O4 -2°; O2-C3-N5-S6 -9°; C3-N5-S6-O7 -179°; N5-S6-C9-C10 70°; C13-C14-C15-C16 99° | 3.00 |